## Geometry and vibrations (computed, gas phase, Å, at the energy minimum)

### SC/C=C\c1cccc(Cc2ccccc2)c1, C16H16S

Frequencies (harmonic, cm-1): 14, 31, 38, 55, 64, 120, 134, 177, 199, 221, 259, 288, 318, 343, 409, 425, 454, 470, 475, 550, 562, 621, 629, 658, 693, 711, 715, 734, 762, 774, 812, 826, 837, 860, 898, 924, 930, 949, 960, 984, 988, 994, 1000, 1005, 1017, 1019, 1050, 1064, 1098, 1108, 1170, 1173, 1185, 1198, 1200, 1204, 1232, 1250, 1271, 1275, 1290, 1335, 1342, 1355, 1365, 1433, 1466, 1478, 1482, 1491, 1520, 1533, 1626, 1633, 1651, 1654, 1690, 2697, 3032, 3061, 3074, 3130, 3147, 3168, 3170, 3170, 3171, 3179, 3187, 3187, 3196, 3199, 3209
Zero-point energy: 169.7 kcal/mol
Entropy at 298.15 K (vibrations below 60 cm^-1 counted as 60): 529.7 J/(mol K)
Rotational constants (GHz): 0.533, 0.374, 0.244

33
SC/C=C\c1cccc(Cc2ccccc2)c1 C16H16S
S 0.831 -0.082 -3.192
C 1.869 0.765 -1.956
C 1.576 2.222 -1.826
C 1.110 2.848 -0.736
C 0.710 2.215 0.533
C 1.127 2.758 1.751
C 0.761 2.155 2.948
C -0.035 1.015 2.945
C -0.486 0.472 1.743
C -1.400 -0.734 1.741
C -1.247 -1.610 0.525
C -0.070 -2.337 0.327
C 0.092 -3.132 -0.800
C -0.922 -3.212 -1.751
C -2.094 -2.491 -1.566
C -2.252 -1.693 -0.435
C -0.108 1.084 0.550
H -0.290 -0.125 -2.463
H 2.882 0.630 -2.337
H 1.796 0.240 -1.008
H 1.803 2.822 -2.699
H 1.029 3.928 -0.772
H 1.753 3.641 1.756
H 1.101 2.571 3.886
H -0.315 0.548 3.880
H -1.205 -1.320 2.641
H -2.437 -0.397 1.809
H 0.723 -2.272 1.061
H 1.010 -3.685 -0.941
H -0.793 -3.826 -2.631
H -2.886 -2.546 -2.300
H -3.167 -1.133 -0.294
H -0.469 0.682 -0.387

### Br/C=C\c1cccc(-c2cccs2)c1, C12H9BrS

Frequencies (harmonic, cm-1): 24, 38, 51, 99, 125, 179, 208, 264, 317, 375, 407, 458, 474, 502, 559, 588, 613, 633, 685, 702, 707, 720, 735, 763, 808, 844, 855, 881, 917, 921, 925, 946, 993, 1015, 1036, 1075, 1100, 1115, 1178, 1191, 1224, 1248, 1288, 1312, 1349, 1359, 1391, 1460, 1480, 1514, 1572, 1623, 1650, 1663, 3144, 3177, 3183, 3203, 3207, 3216, 3225, 3228, 3255
Zero-point energy: 107.2 kcal/mol
Entropy at 298.15 K (vibrations below 60 cm^-1 counted as 60): 472.5 J/(mol K)
Rotational constants (GHz): 0.729, 0.265, 0.199

23
Br/C=C\c1cccc(-c2cccs2)c1 C12H9BrS
Br -2.800 -0.295 2.505
C -1.274 -0.722 3.523
C -0.004 -0.541 3.157
C 0.553 -0.014 1.905
C 1.733 0.734 1.964
C 2.294 1.252 0.805
C 1.693 1.023 -0.426
C 0.529 0.254 -0.511
C -0.117 -0.016 -1.799
C -1.430 -0.337 -2.036
C -1.716 -0.530 -3.413
C -0.616 -0.354 -4.203
S 0.767 0.042 -3.278
C -0.025 -0.266 0.661
H -1.536 -1.112 4.493
H 0.723 -0.792 3.923
H 2.203 0.914 2.922
H 3.199 1.839 0.859
H 2.124 1.447 -1.324
H -2.168 -0.408 -1.250
H -2.691 -0.782 -3.799
H -0.544 -0.438 -5.274
H -0.897 -0.898 0.597

### Br/C=C\c1cccc(C2CC2)c1, C11H11Br

Frequencies (harmonic, cm-1): 19, 58, 72, 133, 157, 187, 254, 344, 381, 401, 473, 481, 540, 578, 608, 690, 705, 726, 747, 796, 808, 833, 896, 900, 922, 938, 948, 962, 991, 1016, 1052, 1077, 1088, 1112, 1132, 1168, 1189, 1208, 1212, 1234, 1261, 1313, 1353, 1362, 1420, 1476, 1477, 1507, 1530, 1626, 1655, 1664, 3140, 3142, 3147, 3170, 3174, 3181, 3200, 3211, 3227, 3230, 3243
Zero-point energy: 116.9 kcal/mol
Entropy at 298.15 K (vibrations below 60 cm^-1 counted as 60): 444.4 J/(mol K)
Rotational constants (GHz): 0.915, 0.468, 0.326

23
Br/C=C\c1cccc(C2CC2)c1 C11H11Br
Br 3.243 1.389 0.742
C 3.200 -0.381 1.390
C 2.254 -1.294 1.162
C 1.004 -1.225 0.398
C 0.524 -2.410 -0.174
C -0.650 -2.406 -0.911
C -1.369 -1.227 -1.071
C -0.926 -0.039 -0.489
C -1.714 1.204 -0.663
C -1.016 2.536 -0.790
C -1.796 2.222 0.448
C 0.261 -0.054 0.245
H 4.078 -0.611 1.971
H 2.475 -2.267 1.590
H 1.082 -3.328 -0.044
H -1.010 -3.322 -1.357
H -2.287 -1.227 -1.644
H -2.609 1.082 -1.257
H -1.428 3.252 -1.485
H 0.062 2.526 -0.726
H -1.246 2.003 1.351
H -2.740 2.723 0.596
H 0.608 0.853 0.716